## Conformers of COC(=O)CC(=O)N1CC[C@@]2(S)CC[C@@H](N)CC[C@@]2(NC(C)C)C1 (computed, isolated molecules, atoms numbered as in the SMILES, hydrogens last, machine-learned potential, ±0.1 kcal/mol)

conformer: shape | energy above the lowest (kcal/mol)
- 1: C1-O2-C3-O4 0°; O2-C3-C5-C6 -163°; C3-C5-C6-O7 101°; C5-C6-N8-C9 8°; C10-C11-S12-H34 84° | 0.00
- 2: C1-O2-C3-O4 -1°; O2-C3-C5-C6 177°; C3-C5-C6-O7 110°; C5-C6-N8-C9 173°; C10-C11-S12-H34 -159° | 0.52
- 3: C1-O2-C3-O4 1°; O2-C3-C5-C6 -178°; C3-C5-C6-O7 -103°; C5-C6-N8-C9 -5°; C10-C11-S12-H34 76° | 2.54
- 4: C1-O2-C3-O4 1°; O2-C3-C5-C6 -39°; C3-C5-C6-O7 118°; C5-C6-N8-C9 177°; C10-C11-S12-H34 -53° | 3.39
- 5: C1-O2-C3-O4 1°; O2-C3-C5-C6 27°; C3-C5-C6-O7 92°; C5-C6-N8-C9 14°; C10-C11-S12-H34 61° | 5.59